# Calculated conformers (gas phase, atoms numbered as in the SMILES, hydrogens last, ±0.4 kJ/mol)

## C#C[C@@H](C)CCC=C

conformer: shape, relative energy (kJ/mol)
1: C2-C3-C5-C6 61°; C3-C5-C6-C7 65°; C5-C6-C7-C8 -115°, 0.00
2: C2-C3-C5-C6 62°; C3-C5-C6-C7 -179°; C5-C6-C7-C8 -116°, 1.53
3: C2-C3-C5-C6 61°; C3-C5-C6-C7 178°; C5-C6-C7-C8 119°, 1.93
4: C2-C3-C5-C6 62°; C3-C5-C6-C7 180°; C5-C6-C7-C8 1°, 2.69
5: C2-C3-C5-C6 176°; C3-C5-C6-C7 -60°; C5-C6-C7-C8 121°, 3.18

## CC(=O)NC/C=C/CC(=O)O

1: C1-C2-N4-C5 -173°; C2-N4-C5-C6 87°; N4-C5-C6-C7 118°; C6-C7-C8-C9 127°; C7-C8-C9-O10 4°, 0.00
2: C1-C2-N4-C5 -177°; C2-N4-C5-C6 93°; N4-C5-C6-C7 117°; C6-C7-C8-C9 125°; C7-C8-C9-O10 5°, 0.07
3: C1-C2-N4-C5 177°; C2-N4-C5-C6 -108°; N4-C5-C6-C7 -118°; C6-C7-C8-C9 -127°; C7-C8-C9-O10 -5°, 0.17
4: C1-C2-N4-C5 -178°; C2-N4-C5-C6 101°; N4-C5-C6-C7 -6°; C6-C7-C8-C9 -129°; C7-C8-C9-O10 -6°, 0.86
5: C1-C2-N4-C5 -174°; C2-N4-C5-C6 91°; N4-C5-C6-C7 118°; C6-C7-C8-C9 -132°; C7-C8-C9-O10 -12°, 1.79

## CC(=O)OC1=C[C@@H]1c1ccc(F)cc1

1: C1-C2-O4-C5 180°; C2-O4-C5-C6 0°; C6-C7-C8-C9 155°, 0.00
2: C1-C2-O4-C5 -171°; C2-O4-C5-C6 -166°; C6-C7-C8-C9 158°, 3.40
3: C1-C2-O4-C5 -173°; C2-O4-C5-C6 -165°; C6-C7-C8-C9 157°, 3.41
4: C1-C2-O4-C5 180°; C2-O4-C5-C6 0°; C6-C7-C8-C9 58°, 10.28